**Bond strengths, calculated (gas phase, 298.15 K, ±0.5 kcal/mol)**

C1=CCN(C2CCC2)C=C1:

bond	radicals formed	bond dissociation enthalpy (kcal/mol)
C-N	C1=CC[N]C=C1 + [CH]1CCC1	64.6
C-H	[C]1=CCN(C2CCC2)C=C1 + [H]	111.1
C-H	[C]1=CC=CN(C2CCC2)C1 + [H]	112.2
C-H	[CH]1C=CC=CN1C1CCC1 + [H]	69.0
C-H	C1=CCN([C]2CCC2)C=C1 + [H]	90.4
C-H	[CH]1CCC1N1C=CC=CC1 + [H]	101.6
C-H	[CH]1CC(N2C=CC=CC2)C1 + [H]	100.5
C-H	[C]1=CC=CCN1C1CCC1 + [H]	108.2
C-H	[C]1=CN(C2CCC2)CC=C1 + [H]	115.4

CC(C)(C)c1cc(CO)no1:

bond	radicals formed	bond dissociation enthalpy (kcal/mol)
C-C	[CH3] + C[C](C)c1cc(CO)no1	74.3
C-C	C[C](C)C + OCc1c[c]on1	108.2
C-C	CC(C)(C)c1c[c]no1 + [CH2]O	103.4
C-O	[CH2]c1cc(C(C)(C)C)on1 + [OH]	83.0
C-H	[CH2]C(C)(C)c1cc(CO)no1 + [H]	103.1
C-H	CC(C)(C)c1[c]c(CO)no1 + [H]	120.1
C-H	CC(C)(C)c1cc([CH]O)no1 + [H]	82.1
O-H	CC(C)(C)c1cc(C[O])no1 + [H]	105.1

CS(=O)(=O)C1CCCC(Cc2ccccc2)C1:

bond	radicals formed	bond dissociation enthalpy (kcal/mol)
C-S	[CH3] + O=[S](=O)C1CCCC(Cc2ccccc2)C1	71.4
C-S	C[S](=O)=O + [CH]1CCCC(Cc2ccccc2)C1	73.1
C-C	CS(=O)(=O)C1C[CH]CCC1 + [CH2]c1ccccc1	78.2
C-C	[CH2]C1CCCC(S(C)(=O)=O)C1 + [c]1ccccc1	104.4
C-H	[CH2]S(=O)(=O)C1CCCC(Cc2ccccc2)C1 + [H]	104.6
C-H	CS(=O)(=O)[C]1CCCC(Cc2ccccc2)C1 + [H]	97.5
C-H	CS(=O)(=O)C1[CH]CCC(Cc2ccccc2)C1 + [H]	98.7
C-H	CS(=O)(=O)C1C[CH]CC(Cc2ccccc2)C1 + [H]	99.6
C-H	CS(=O)(=O)C1CC[CH]C(Cc2ccccc2)C1 + [H]	99.7
C-H	CS(=O)(=O)C1CCC[C](Cc2ccccc2)C1 + [H]	97.7
C-H	CS(=O)(=O)C1CCCC([CH]c2ccccc2)C1 + [H]	89.1
C-H	CS(=O)(=O)C1CCCC(Cc2[c]cccc2)C1 + [H]	112.4
C-H	CS(=O)(=O)C1CCCC(Cc2c[c]ccc2)C1 + [H]	112.5
C-H	CS(=O)(=O)C1CCCC(Cc2cc[c]cc2)C1 + [H]	113.0
C-H	CS(=O)(=O)C1[CH]C(Cc2ccccc2)CCC1 + [H]	98.2

Nc1cccc2sncc12:

bond	radicals formed	bond dissociation enthalpy (kcal/mol)
C-N	[NH2] + [c]1cccc2sncc12	105.1
N-H	[NH]c1cccc2sncc12 + [H]	89.9
C-H	Nc1[c]ccc2sncc12 + [H]	114.1
C-H	Nc1c[c]cc2sncc12 + [H]	112.6
C-H	Nc1cc[c]c2sncc12 + [H]	114.7
C-H	Nc1cccc2sn[c]c12 + [H]	108.6

COC(=O)CS(=O)(=O)NCN:

bond	radicals formed	bond dissociation enthalpy (kcal/mol)
C-O	[CH3] + NCNS(=O)(=O)CC([O])=O	90.1
C-O	C[O] + NCNS(=O)(=O)C[C]=O	101.5
C-C	CO[C]=O + [CH2]S(=O)(=O)NCN	95.4
C-S	[CH2]C(=O)OC + NCN[S](=O)=O	68.6
N-S	COC(=O)C[S](=O)=O + [NH]CN	77.8
C-N	COC(=O)CS([NH])(=O)=O + [CH2]N	88.2
C-N	[CH2]NS(=O)(=O)CC(=O)OC + [NH2]	84.8
C-H	[CH2]OC(=O)CS(=O)(=O)NCN + [H]	100.2
C-H	COC(=O)[CH]S(=O)(=O)NCN + [H]	98.9
N-H	COC(=O)CS(=O)(=O)[N]CN + [H]	104.7
C-H	COC(=O)CS(=O)(=O)N[CH]N + [H]	91.8
N-H	COC(=O)CS(=O)(=O)NC[NH] + [H]	100.7

NCc1ncc(F)cn1:

bond	radicals formed	bond dissociation enthalpy (kcal/mol)
C-N	[NH2] + [CH2]c1ncc(F)cn1	75.9
C-C	[CH2]N + Fc1cn[c]nc1	95.8
C-F	NCc1nc[c]cn1 + [F]	124.9
N-H	[NH]Cc1ncc(F)cn1 + [H]	100.1
C-H	N[CH]c1ncc(F)cn1 + [H]	76.4
C-H	NCc1n[c]c(F)cn1 + [H]	107.0